## Isomers of C12H21N3O4 (calculated, isolated molecules, 298.15 K, ±0.3 kcal/mol)

isomer: relative enthalpy (kcal/mol)
CC[C@@H]1C[C@@]2(NC(C)=O)OCO[C@H]2C[C@H](/C=N\O)N1: 0.0
CC[C@@H]1C[C@@]2(NC(C)=O)OCO[C@H]2C[C@@H](/C=N/O)N1: 1.2
CC[C@@H]1C[C@]2(NC(C)=O)OCO[C@@H]2C[C@@H](/C=N\O)N1: 2.5
CC[C@@H]1C[C@@]2(NC(C)=O)OCO[C@@H]2C[C@H](/C=N/O)N1: 2.9